**Electron affinities of radicals, calculated (gas phase, 298.15 K, machine-learned potential, ±0.5 kcal/mol)**

radical	anion	electron affinity (kcal/mol)
[NH]N1CCOC(F)C1	[NH-]N1CCOC(F)C1	11.4
[NH]N1CCOC(Cl)C1	[NH-]N1CCOC(Cl)C1	13.4
[NH]N1CCOC(C(=O)O)C1	[NH-]N1CCOC(C(=O)O)C1	16.7
[O]N1CCOC(C(=O)O)C1	O=C(O)C1CN([O-])CCO1	28.0
[NH]CN1CCOC(S)C1	[NH-]CN1CCOC(S)C1	31.1
[NH]CN1CCOC([N+](=O)[O-])C1	[NH-]CN1CCOC([N+](=O)[O-])C1	36.3
O=C(O)[C]1CN(C(=O)O)CCO1	O=C(O)[C-]1CN(C(=O)O)CCO1	41.3
NCN1CCOC([S])C1	NCN1CCOC([S-])C1	53.4
NN1CCOC([S])C1	NN1CCOC([S-])C1	54.5
[O]C(=O)C1CN(Cc2ccccc2)CCO1	O=C([O-])C1CN(Cc2ccccc2)CCO1	83.8
NN1CCOC(C([O])=O)C1	NN1CCOC(C(=O)[O-])C1	83.8
[O]C(=O)C1CN(O)CCO1	O=C([O-])C1CN(O)CCO1	85.9
[O]C(=O)C1CN(Cl)CCO1	O=C([O-])C1CN(Cl)CCO1	88.4
[O]C(=O)C1CN(F)CCO1	O=C([O-])C1CN(F)CCO1	88.5
[O]C(=O)N1CCOC(C(=O)O)C1	O=C(O)C1CN(C(=O)[O-])CCO1	88.6
[O]C(=O)C1CN(C(=O)O)CCO1	O=C([O-])C1CN(C(=O)O)CCO1	89.4